Computed heats of reaction (gas phase, 298.15 K, ±3 kJ/mol):

reaction: ΔH (kJ/mol)
FC(F)c1[nH]cnc1Cl + Cl ⇌ FC(F)c1cnc[nH]1 + ClCl: 114.7
O=[N+]([O-])c1nc[nH]c1-c1ccc(F)cc1 + O ⇌ Fc1ccc(-c2cnc[nH]2)cc1 + O[N+](=O)[O-]: 111.2
O=[N+]([O-])c1nc[nH]c1F + O ⇌ Fc1cnc[nH]1 + O[N+](=O)[O-]: 103.5
NC(=O)Cc1cnc[nH]1 ⇌ N#CCc1cnc[nH]1 + O: 89.2